## Reaction thermochemistry (computed, isolated molecules, 298.15 K, from a machine-learned potential, ±0.03 eV)

{"reaction": "OCCC1CCNN1 + C (methane) -> CCC1CCNN1 + CO (methanol)", "type": "exchange of groups with methane", "heat_of_reaction_ev": 0.366}
{"reaction": "OCCC1CCNN1 + C (methane) -> CC1CCNN1 + CCO (ethanol)", "type": "exchange of groups with methane", "heat_of_reaction_ev": 0.337}
{"reaction": "OCCC1CCNN1 -> O=CCC1CCNN1 + [H][H] (hydrogen)", "type": "loss of hydrogen from the alcohol", "heat_of_reaction_ev": 0.920}
{"reaction": "OCCC1CCNN1 + ClCl (chlorine) -> OCCC1(Cl)CCNN1 + Cl (hydrogen chloride)", "type": "chlorination of a saturated carbon", "heat_of_reaction_ev": -1.377}
{"reaction": "OCCC1CCNN1 + ClCl (chlorine) -> OC(Cl)CC1CCNN1 + Cl (hydrogen chloride)", "type": "chlorination of a saturated carbon", "heat_of_reaction_ev": -1.500}
{"reaction": "OCCC1CCNN1 -> C=CC1CCNN1 + O (water)", "type": "loss of water", "heat_of_reaction_ev": 0.534}
{"reaction": "OCCC1CCOCC1 + ClCl (chlorine) -> OCCC1CCOCC1Cl + Cl (hydrogen chloride)", "type": "chlorination of a saturated carbon", "heat_of_reaction_ev": -1.378}
{"reaction": "OCCC1CCOCC1 -> O=CCC1CCOCC1 + [H][H] (hydrogen)", "type": "loss of hydrogen from the alcohol", "heat_of_reaction_ev": 0.655}
{"reaction": "OCCC1CCOCC1 + C (methane) -> CC1CCOCC1 + CCO (ethanol)", "type": "exchange of groups with methane", "heat_of_reaction_ev": 0.143}
{"reaction": "OCCC1CCOCC1 -> C=CC1CCOCC1 + O (water)", "type": "loss of water", "heat_of_reaction_ev": 0.311}
{"reaction": "OCCC1CCOCC1 + C (methane) -> CCC1CCOCC1 + CO (methanol)", "type": "exchange of groups with methane", "heat_of_reaction_ev": 0.201}
{"reaction": "OCCC1CCOCC1 + ClCl (chlorine) -> OCCC1CCOC(Cl)C1 + Cl (hydrogen chloride)", "type": "chlorination of a saturated carbon", "heat_of_reaction_ev": -1.528}